**Geometry and vibrations, calculated (gas phase, Å, at the energy minimum)**

C[C@@H](c1cnsc1OC(F)(F)F)c1nnncc1C#C[Si](C)(C)C, C14H15F3N4OSSi

39
C14H15F3N4OSSi
C 0.745 -2.291 2.159
C -0.514 -1.423 2.198
C -0.205 0.045 2.063
C 1.070 0.642 1.896
N 1.115 1.952 1.760
S -0.407 2.572 1.848
C -1.145 1.038 2.054
O -2.479 0.803 2.282
C -3.368 1.394 1.441
F -4.569 1.018 1.811
F -3.292 2.723 1.497
F -3.167 1.036 0.177
C -1.489 -1.897 1.149
N -2.489 -2.658 1.611
N -3.399 -3.162 0.798
N -3.360 -2.927 -0.504
C -2.376 -2.184 -1.004
C -1.374 -1.626 -0.216
C -0.342 -0.836 -0.795
C 0.520 -0.152 -1.316
Si 1.797 0.944 -2.079
C 1.112 2.673 -2.084
C 3.343 0.848 -1.048
C 2.101 0.324 -3.808
H 0.473 -3.336 2.296
H 1.430 -2.009 2.957
H 1.261 -2.190 1.203
H -1.020 -1.590 3.150
H 1.999 0.093 1.849
H -2.395 -2.029 -2.074
H 1.826 3.365 -2.534
H 0.916 3.005 -1.064
H 0.181 2.730 -2.648
H 3.681 -0.181 -0.925
H 3.175 1.283 -0.063
H 4.147 1.409 -1.528
H 2.474 -0.700 -3.799
H 2.841 0.948 -4.312
H 1.185 0.345 -4.398

Frequencies (harmonic, cm-1): 16, 23, 29, 35, 48, 54, 58, 67, 99, 104, 121, 144, 155, 164, 168, 169, 188, 197, 202, 209, 239, 250, 277, 291, 312, 327, 337, 347, 372, 392, 432, 469, 505, 520, 530, 549, 603, 612, 617, 628, 641, 669, 679, 687, 710, 713, 722, 735, 772, 776, 778, 779, 808, 825, 872, 873, 874, 902, 910, 929, 943, 961, 974, 1034, 1083, 1101, 1122, 1216, 1218, 1229, 1238, 1245, 1276, 1289, 1290, 1297, 1302, 1323, 1344, 1351, 1379, 1407, 1418, 1455, 1457, 1459, 1462, 1467, 1470, 1479, 1508, 1511, 1548, 1584, 1608, 2213, 3029, 3030, 3031, 3041, 3067, 3111, 3114, 3115, 3121, 3122, 3123, 3124, 3132, 3199, 3206
Zero-point energy: 7.522 eV
Entropy at 298.15 K (vibrations below 60 cm^-1 counted as 60): 714.1 J/(mol K)
Rotational constants (GHz): 0.265, 0.180, 0.149

C#Cc1cccc(COc2cc3nc(C)sc3cc2Cl)c1, C17H12ClNOS

33
C17H12ClNOS
C -1.350 -4.082 -3.542
C -0.813 -3.701 -2.530
C -0.181 -3.254 -1.327
C 1.188 -3.454 -1.129
C 1.790 -3.011 0.042
C 1.039 -2.373 1.022
C -0.326 -2.168 0.832
C -1.154 -1.509 1.906
O -0.430 -0.537 2.644
C -0.120 0.623 2.015
C -0.536 0.965 0.739
C -0.170 2.209 0.217
N -0.531 2.663 -1.040
C -0.051 3.845 -1.253
C -0.258 4.610 -2.516
S 0.891 4.532 0.053
C 0.612 3.093 0.971
C 1.047 2.755 2.251
C 0.678 1.524 2.755
Cl 1.205 1.068 4.334
C -0.929 -2.604 -0.341
H -1.822 -4.416 -4.432
H 1.767 -3.949 -1.894
H 2.849 -3.163 0.191
H 1.507 -2.023 1.932
H -2.061 -1.072 1.481
H -1.453 -2.240 2.655
H -1.122 0.298 0.127
H -0.730 5.570 -2.316
H -0.896 4.026 -3.173
H 0.692 4.798 -3.014
H 1.655 3.417 2.849
H -1.987 -2.439 -0.506

Frequencies (harmonic, cm-1): 14, 23, 27, 57, 82, 98, 110, 130, 157, 186, 197, 208, 230, 300, 305, 333, 359, 363, 381, 398, 439, 448, 468, 472, 528, 548, 550, 558, 578, 625, 654, 661, 664, 691, 699, 704, 733, 740, 753, 800, 810, 858, 883, 904, 912, 937, 983, 1003, 1015, 1026, 1053, 1055, 1088, 1113, 1123, 1172, 1186, 1199, 1209, 1259, 1268, 1287, 1305, 1309, 1338, 1344, 1387, 1411, 1443, 1465, 1485, 1488, 1491, 1511, 1521, 1576, 1591, 1629, 1646, 1653, 2166, 3038, 3051, 3104, 3120, 3158, 3176, 3186, 3199, 3211, 3214, 3229, 3461
Zero-point energy: 6.603 eV
Entropy at 298.15 K (vibrations below 60 cm^-1 counted as 60): 586.5 J/(mol K)
Rotational constants (GHz): 0.326, 0.174, 0.124

CN(/C=C\c1ccc(Cl)cc1)CCCl, C11H13Cl2N

27
C11H13Cl2N
C 1.492 -0.807 1.161
N 1.458 0.442 0.405
C 1.189 0.293 -0.965
C 0.078 -0.217 -1.527
C -1.172 -0.646 -0.898
C -2.037 -1.475 -1.622
C -3.251 -1.893 -1.097
C -3.622 -1.462 0.169
Cl -5.135 -1.974 0.836
C -2.796 -0.623 0.906
C -1.578 -0.224 0.375
C 2.620 1.277 0.663
C 2.286 2.727 0.380
Cl 3.722 3.750 0.646
H 1.503 -0.581 2.226
H 0.609 -1.398 0.944
H 2.380 -1.402 0.917
H 1.982 0.625 -1.631
H 0.109 -0.317 -2.605
H -1.750 -1.799 -2.613
H -3.907 -2.540 -1.660
H -3.107 -0.289 1.885
H -0.937 0.435 0.943
H 3.487 0.973 0.060
H 2.897 1.173 1.711
H 1.502 3.080 1.042
H 1.977 2.873 -0.651

Frequencies (harmonic, cm-1): 23, 38, 72, 76, 108, 120, 164, 191, 213, 240, 276, 314, 330, 372, 414, 418, 422, 482, 568, 632, 640, 721, 751, 767, 783, 791, 811, 844, 857, 912, 955, 970, 997, 1034, 1045, 1059, 1093, 1120, 1123, 1137, 1163, 1198, 1219, 1237, 1266, 1274, 1307, 1316, 1334, 1353, 1408, 1430, 1449, 1473, 1497, 1503, 1508, 1518, 1531, 1608, 1642, 1690, 2977, 2994, 3093, 3095, 3103, 3108, 3154, 3161, 3172, 3181, 3198, 3212, 3213
Zero-point energy: 5.918 eV
Entropy at 298.15 K (vibrations below 60 cm^-1 counted as 60): 504.4 J/(mol K)
Rotational constants (GHz): 1.457, 0.170, 0.163

SC/C=C/c1ccccc1, C9H10S

20
C9H10S
S 3.276 2.847 0.895
C 2.329 2.299 -0.563
C 1.591 1.032 -0.311
C 0.256 0.949 -0.352
C -0.548 -0.253 -0.104
C -0.025 -1.401 0.501
C -0.818 -2.523 0.695
C -2.152 -2.520 0.295
C -2.688 -1.382 -0.294
C -1.892 -0.259 -0.486
H 2.231 2.898 1.727
H 3.089 2.167 -1.333
H 1.656 3.091 -0.883
H 2.194 0.164 -0.071
H -0.306 1.841 -0.612
H 1.003 -1.414 0.834
H -0.397 -3.400 1.165
H -2.766 -3.396 0.446
H -3.723 -1.366 -0.603
H -2.312 0.627 -0.946

Frequencies (harmonic, cm-1): 27, 64, 105, 143, 240, 272, 301, 336, 409, 451, 510, 610, 627, 698, 708, 761, 784, 845, 855, 867, 930, 986, 987, 1005, 1008, 1018, 1050, 1089, 1105, 1173, 1192, 1202, 1237, 1269, 1315, 1329, 1352, 1367, 1476, 1486, 1533, 1627, 1651, 1702, 2705, 3061, 3119, 3137, 3168, 3174, 3183, 3192, 3200, 3210
Zero-point energy: 4.392 eV
Entropy at 298.15 K (vibrations below 60 cm^-1 counted as 60): 411.6 J/(mol K)
Rotational constants (GHz): 3.823, 0.423, 0.394

Nc1ccc(CC(=O)C(=O)CB(O)O)cc1, C10H12BNO4

28
C10H12BNO4
N -3.560 2.637 1.214
C -2.623 1.609 1.318
C -1.527 1.731 2.176
C -0.567 0.733 2.235
C -0.671 -0.415 1.449
C 0.405 -1.476 1.507
C 1.585 -0.997 0.702
O 2.610 -0.573 1.183
C 1.431 -1.043 -0.832
O 0.613 -1.813 -1.303
C 2.314 -0.157 -1.648
B 2.668 -0.703 -3.095
O 3.734 -0.143 -3.727
O 1.945 -1.667 -3.715
C -1.760 -0.528 0.587
C -2.726 0.467 0.523
H -4.461 2.346 0.873
H -3.645 3.209 2.037
H -1.429 2.614 2.795
H 0.277 0.846 2.904
H 0.032 -2.409 1.088
H 0.745 -1.637 2.527
H 3.195 0.122 -1.073
H 1.749 0.774 -1.787
H 3.858 -0.515 -4.603
H 1.228 -1.968 -3.142
H -1.852 -1.403 -0.041
H -3.567 0.359 -0.151

Frequencies (harmonic, cm-1): 12, 26, 30, 50, 68, 87, 130, 160, 245, 258, 286, 303, 333, 373, 378, 407, 416, 426, 469, 484, 527, 554, 586, 598, 615, 651, 678, 730, 758, 788, 791, 832, 833, 846, 859, 891, 935, 958, 975, 1016, 1033, 1035, 1092, 1111, 1136, 1143, 1154, 1200, 1222, 1246, 1301, 1309, 1331, 1346, 1360, 1391, 1432, 1462, 1470, 1474, 1558, 1633, 1657, 1674, 1733, 1764, 3013, 3077, 3125, 3140, 3169, 3173, 3185, 3192, 3570, 3673, 3726, 3854
Zero-point energy: 5.922 eV
Entropy at 298.15 K (vibrations below 60 cm^-1 counted as 60): 529.2 J/(mol K)
Rotational constants (GHz): 0.927, 0.251, 0.231

NCNC(=O)[C@@H](N)F, C3H8FN3O

16
C3H8FN3O
N 1.320 1.935 1.246
C 1.312 0.518 1.502
N 0.825 -0.329 0.416
C -0.468 -0.287 0.054
O -1.315 0.381 0.627
C -0.849 -1.182 -1.128
N -1.875 -0.578 -1.875
F 0.298 -1.368 -1.916
H 0.376 2.254 1.079
H 1.874 2.157 0.431
H 0.678 0.336 2.366
H 2.320 0.184 1.734
H 1.469 -0.778 -0.212
H -1.088 -2.182 -0.762
H -2.566 -1.226 -2.215
H -2.311 0.164 -1.345

Frequencies (harmonic, cm-1): 49, 81, 107, 197, 271, 304, 352, 384, 437, 497, 524, 552, 637, 703, 782, 858, 871, 974, 1028, 1043, 1141, 1158, 1238, 1247, 1293, 1371, 1406, 1417, 1435, 1492, 1569, 1668, 1671, 1747, 3054, 3089, 3144, 3517, 3547, 3606, 3646, 3653
Zero-point energy: 3.581 eV
Entropy at 298.15 K (vibrations below 60 cm^-1 counted as 60): 386.1 J/(mol K)
Rotational constants (GHz): 3.829, 1.252, 1.063